Electron affinities of radicals, calculated (gas phase, 298.15 K, ±2 kJ/mol):

radical,anion,electron affinity (kJ/mol)
CCC1CCN(C([NH])=O)CC1,CCC1CCN(C([NH-])=O)CC1,251.8
CCC1CCN(C[NH])CC1,CCC1CCN(C[NH-])CC1,101.8
CCC1CCN(C[O])CC1,CCC1CCN(C[O-])CC1,201.4
CCC1CCN([N]C(C)=O)CC1,CCC1CCN([N-]C(C)=O)CC1,179.3
[CH2]C(=O)NN1CCC(CC)CC1,[CH2-]C(=O)NN1CCC(CC)CC1,159.9
CCC1CCN([O])CC1,CCC1CCN([O-])CC1,56.3
[CH2]C(=O)ON1CCC(CC)CC1,[CH2-]C(=O)ON1CCC(CC)CC1,177.3
[CH2]S(=O)(=O)N1CCC(CC)CC1,[CH2-]S(=O)(=O)N1CCC(CC)CC1,212.5